Bonds broken and formed (computed, gas phase, 298.15 K, bond dissociation enthalpies in kcal/mol, machine-learned potential, ±0.5 kcal/mol):

COC(=O)C(=O)C(=O)C(C)C + water (O) → methyl hydroperoxide (COO) + CC(C)C(=O)C(=O)C=O: ΔH 84.2 kcal/mol
  broken: O-C in COC(=O)C(=O)C(=O)C(C)C 88.9, O-H in water (O) 118.6
  formed: O-O in methyl hydroperoxide (COO) 44.1, C-H in CC(C)C(=O)C(=O)C=O 79.2